**Vibrations, computed (isolated molecules, harmonic)**

C#Cc1cccc(S(N)(=O)=O)c1C(=O)[C@@H]1CCNCN1, C13H15N3O3S:

Harmonic vibrations (cm^-1): 37, 50, 62, 89, 105, 115, 131, 141, 156, 188, 213, 231, 256, 275, 292, 316, 332, 350, 372, 396, 438, 466, 476, 488, 503, 524, 542, 571, 589, 603, 608, 634, 654, 668, 713, 746, 762, 773, 811, 827, 844, 854, 867, 919, 929, 947, 949, 1005, 1009, 1012, 1064, 1076, 1117, 1128, 1151, 1161, 1171, 1174, 1194, 1204, 1223, 1252, 1261, 1283, 1291, 1303, 1347, 1368, 1375, 1386, 1396, 1404, 1466, 1477, 1482, 1483, 1490, 1500, 1509, 1570, 1606, 1630, 1765, 2167, 3025, 3034, 3041, 3054, 3100, 3106, 3111, 3197, 3208, 3218, 3365, 3459, 3464, 3512, 3591
Zero-point energy: 172.7 kcal/mol
Entropy at 298.15 K (vibrations below 60 cm^-1 counted as 60): 571.2 J/(mol K)
Rotational constants (GHz): 0.423, 0.306, 0.220

CSc1cocc1C(C)(C)C, C9H14OS:

Harmonic vibrations (cm^-1): 61, 96, 133, 147, 150, 170, 244, 262, 290, 295, 310, 323, 361, 364, 433, 464, 538, 593, 619, 691, 724, 786, 824, 843, 887, 949, 954, 964, 978, 994, 1050, 1054, 1064, 1087, 1177, 1218, 1247, 1249, 1260, 1327, 1353, 1364, 1395, 1399, 1425, 1471, 1484, 1490, 1496, 1500, 1508, 1513, 1529, 1552, 1612, 3027, 3028, 3032, 3049, 3101, 3104, 3107, 3110, 3123, 3127, 3145, 3148, 3278, 3288
Zero-point energy: 132.9 kcal/mol
Entropy at 298.15 K (vibrations below 60 cm^-1 counted as 60): 449.5 J/(mol K)
Rotational constants (GHz): 1.204, 0.865, 0.610

CCc1ncc(Cc2ccccc2)cn1, C13H14N2:

Harmonic vibrations (cm^-1): 6, 16, 24, 42, 95, 195, 214, 226, 262, 328, 380, 400, 408, 409, 460, 512, 559, 627, 628, 658, 710, 733, 780, 799, 820, 832, 857, 859, 911, 938, 966, 987, 995, 998, 1006, 1019, 1050, 1063, 1074, 1093, 1101, 1172, 1184, 1200, 1213, 1229, 1246, 1266, 1295, 1322, 1328, 1345, 1366, 1374, 1407, 1429, 1476, 1484, 1490, 1493, 1506, 1520, 1533, 1597, 1634, 1639, 1654, 3040, 3042, 3071, 3084, 3113, 3125, 3135, 3150, 3155, 3169, 3172, 3188, 3197, 3209
Zero-point energy: 152.0 kcal/mol
Entropy at 298.15 K (vibrations below 60 cm^-1 counted as 60): 480.7 J/(mol K)
Rotational constants (GHz): 1.398, 0.289, 0.275

OC(O)(CC(F)(F)F)c1ccccc1, C9H9F3O2:

Harmonic vibrations (cm^-1): 37, 42, 80, 112, 182, 229, 250, 296, 313, 332, 378, 401, 413, 433, 490, 518, 532, 545, 598, 626, 632, 696, 714, 776, 810, 850, 868, 917, 946, 965, 998, 1012, 1018, 1051, 1056, 1100, 1115, 1164, 1174, 1197, 1213, 1218, 1287, 1322, 1334, 1352, 1364, 1382, 1452, 1469, 1484, 1533, 1634, 1654, 3092, 3151, 3182, 3189, 3198, 3208, 3222, 3813, 3826
Zero-point energy: 107.9 kcal/mol
Entropy at 298.15 K (vibrations below 60 cm^-1 counted as 60): 459.3 J/(mol K)
Rotational constants (GHz): 1.570, 0.369, 0.354

C1CSCO[C@@H](CCc2nn[nH]n2)C1, C8H14N4OS:

Harmonic vibrations (cm^-1): 19, 47, 50, 98, 130, 164, 196, 240, 277, 298, 317, 346, 371, 436, 484, 510, 555, 597, 673, 682, 730, 737, 761, 815, 827, 865, 895, 925, 956, 1001, 1004, 1036, 1053, 1066, 1075, 1108, 1121, 1140, 1145, 1174, 1182, 1195, 1216, 1259, 1262, 1277, 1309, 1312, 1332, 1344, 1359, 1378, 1392, 1394, 1408, 1415, 1458, 1473, 1477, 1483, 1489, 1502, 1505, 1546, 3021, 3028, 3034, 3038, 3043, 3056, 3067, 3074, 3080, 3094, 3114, 3119, 3130, 3660
Zero-point energy: 146.5 kcal/mol
Entropy at 298.15 K (vibrations below 60 cm^-1 counted as 60): 476.0 J/(mol K)
Rotational constants (GHz): 1.066, 0.389, 0.342

NCCOC(=O)c1cccc(C2CC2)c1, C12H15NO2:

Harmonic vibrations (cm^-1): 20, 56, 59, 69, 90, 126, 146, 175, 219, 244, 292, 307, 346, 354, 392, 436, 463, 514, 562, 566, 674, 703, 764, 768, 803, 820, 824, 835, 870, 906, 908, 918, 946, 948, 953, 999, 1013, 1016, 1053, 1077, 1078, 1089, 1110, 1133, 1141, 1148, 1187, 1207, 1208, 1220, 1247, 1283, 1296, 1319, 1347, 1394, 1396, 1415, 1425, 1476, 1477, 1490, 1509, 1510, 1531, 1633, 1659, 1668, 1774, 3052, 3056, 3098, 3112, 3145, 3148, 3170, 3176, 3192, 3197, 3223, 3232, 3245, 3502, 3587
Zero-point energy: 158.3 kcal/mol
Entropy at 298.15 K (vibrations below 60 cm^-1 counted as 60): 506.0 J/(mol K)
Rotational constants (GHz): 1.385, 0.272, 0.237